## Conformers (computed, gas phase, atoms numbered as in the SMILES, hydrogens last, ±0.1 kcal/mol)

### COC(=O)[C@H]1C[C@H](/C=C/c2ccnc3ccccc23)[C@H]2CCC[C@@H]21

{"conformer": "1", "shape": "C1-O2-C3-O4 -1°; O2-C3-C5-C6 152°; C6-C7-C8-C9 124°; C8-C9-C10-C11 36°", "energy_above_the_lowest_kcal_per_mol": 0.00}
{"conformer": "2", "shape": "C1-O2-C3-O4 1°; O2-C3-C5-C6 99°; C6-C7-C8-C9 124°; C8-C9-C10-C11 37°", "energy_above_the_lowest_kcal_per_mol": 0.27}
{"conformer": "3", "shape": "C1-O2-C3-O4 -1°; O2-C3-C5-C6 154°; C6-C7-C8-C9 -122°; C8-C9-C10-C11 -38°", "energy_above_the_lowest_kcal_per_mol": 0.48}
{"conformer": "4", "shape": "C1-O2-C3-O4 -1°; O2-C3-C5-C6 158°; C6-C7-C8-C9 -124°; C8-C9-C10-C11 35°", "energy_above_the_lowest_kcal_per_mol": 0.57}
{"conformer": "5", "shape": "C1-O2-C3-O4 0°; O2-C3-C5-C6 -52°; C6-C7-C8-C9 120°; C8-C9-C10-C11 -37°", "energy_above_the_lowest_kcal_per_mol": 0.95}

### COC(=O)[C@H]1C[C@H](/C=C/c2ccnc3ccccc23)[C@@H]2CCC[C@@H]21

{"conformer": "1", "shape": "C1-O2-C3-O4 -1°; O2-C3-C5-C6 171°; C6-C7-C8-C9 119°; C8-C9-C10-C11 -36°", "energy_above_the_lowest_kcal_per_mol": 0.00}
{"conformer": "2", "shape": "C1-O2-C3-O4 -1°; O2-C3-C5-C6 174°; C6-C7-C8-C9 2°; C8-C9-C10-C11 -36°", "energy_above_the_lowest_kcal_per_mol": 0.22}
{"conformer": "3", "shape": "C1-O2-C3-O4 -1°; O2-C3-C5-C6 164°; C6-C7-C8-C9 121°; C8-C9-C10-C11 -37°", "energy_above_the_lowest_kcal_per_mol": 0.81}
{"conformer": "4", "shape": "C1-O2-C3-O4 1°; O2-C3-C5-C6 85°; C6-C7-C8-C9 125°; C8-C9-C10-C11 -136°", "energy_above_the_lowest_kcal_per_mol": 1.08}
{"conformer": "5", "shape": "C1-O2-C3-O4 -1°; O2-C3-C5-C6 -95°; C6-C7-C8-C9 8°; C8-C9-C10-C11 39°", "energy_above_the_lowest_kcal_per_mol": 1.35}

### COC(=O)[C@H]1C[C@@H](/C=C/c2ccnc3ccccc23)[C@H]2CCC[C@H]21

{"conformer": "1", "shape": "C1-O2-C3-O4 -1°; O2-C3-C5-C6 172°; C6-C7-C8-C9 1°; C8-C9-C10-C11 -34°", "energy_above_the_lowest_kcal_per_mol": 0.00}
{"conformer": "2", "shape": "C1-O2-C3-O4 -1°; O2-C3-C5-C6 171°; C6-C7-C8-C9 -123°; C8-C9-C10-C11 37°", "energy_above_the_lowest_kcal_per_mol": 0.10}
{"conformer": "3", "shape": "C1-O2-C3-O4 -1°; O2-C3-C5-C6 169°; C6-C7-C8-C9 -125°; C8-C9-C10-C11 -38°", "energy_above_the_lowest_kcal_per_mol": 0.12}
{"conformer": "4", "shape": "C1-O2-C3-O4 -2°; O2-C3-C5-C6 160°; C6-C7-C8-C9 -3°; C8-C9-C10-C11 36°", "energy_above_the_lowest_kcal_per_mol": 0.88}

### CN[C@]1(SC[C@H]2CCCc3cccc(N)c32)CNc2ncnnc21

{"conformer": "1", "shape": "C1-N2-C3-S4 55°; N2-C3-S4-C5 44°; C3-S4-C5-C6 89°; S4-C5-C6-C7 68°; C13-C14-N15-H41 -143°; hydrogen bond N15-H···N23 2.10 Å", "energy_above_the_lowest_kcal_per_mol": 0.00}
{"conformer": "2", "shape": "C1-N2-C3-S4 -163°; N2-C3-S4-C5 83°; C3-S4-C5-C6 -102°; S4-C5-C6-C7 -66°; C13-C14-N15-H41 -3°; hydrogen bond N15-H···N23 2.27 Å", "energy_above_the_lowest_kcal_per_mol": 6.11}
{"conformer": "3", "shape": "C1-N2-C3-S4 59°; N2-C3-S4-C5 176°; C3-S4-C5-C6 87°; S4-C5-C6-C7 50°; C13-C14-N15-H41 27°", "energy_above_the_lowest_kcal_per_mol": 8.17}
{"conformer": "4", "shape": "C1-N2-C3-S4 -67°; N2-C3-S4-C5 -55°; C3-S4-C5-C6 -118°; S4-C5-C6-C7 -61°; C13-C14-N15-H41 -26°", "energy_above_the_lowest_kcal_per_mol": 8.69}
{"conformer": "5", "shape": "C1-N2-C3-S4 57°; N2-C3-S4-C5 170°; C3-S4-C5-C6 85°; S4-C5-C6-C7 52°; C13-C14-N15-H41 -18°", "energy_above_the_lowest_kcal_per_mol": 9.04}

### CN[C@]1(SC[C@@H]2CCCc3cccc(N)c32)CNc2ncnnc21

{"conformer": "1", "shape": "C1-N2-C3-S4 71°; N2-C3-S4-C5 55°; C3-S4-C5-C6 -94°; S4-C5-C6-C7 -62°; C13-C14-N15-H41 -162°", "energy_above_the_lowest_kcal_per_mol": 0.00}
{"conformer": "2", "shape": "C1-N2-C3-S4 -74°; N2-C3-S4-C5 169°; C3-S4-C5-C6 -121°; S4-C5-C6-C7 -58°; C13-C14-N15-H41 151°", "energy_above_the_lowest_kcal_per_mol": 0.33}
{"conformer": "3", "shape": "C1-N2-C3-S4 -55°; N2-C3-S4-C5 -46°; C3-S4-C5-C6 -83°; S4-C5-C6-C7 -67°; C13-C14-N15-H41 133°", "energy_above_the_lowest_kcal_per_mol": 1.78}
{"conformer": "4", "shape": "C1-N2-C3-S4 -52°; N2-C3-S4-C5 -60°; C3-S4-C5-C6 -174°; S4-C5-C6-C7 -77°; C13-C14-N15-H41 24°", "energy_above_the_lowest_kcal_per_mol": 2.28}
{"conformer": "5", "shape": "C1-N2-C3-S4 -65°; N2-C3-S4-C5 -63°; C3-S4-C5-C6 170°; S4-C5-C6-C7 -78°; C13-C14-N15-H41 153°", "energy_above_the_lowest_kcal_per_mol": 2.58}

### COC(=O)[C@H]([C@H](C)[C@H]1CCCO1)N(C)[C@H]1CN[C@H]2NCS[C@H]2C1

{"conformer": "1", "shape": "C1-O2-C3-O4 -5°; O2-C3-C5-C6 -141°; C3-C5-C6-C7 -167°; C5-C6-C8-C9 -165°; C3-C5-N13-C14 60°; N13 on C15 equatorial; N19 on C18 axial; S21 on C22 equatorial", "energy_above_the_lowest_kcal_per_mol": 0.00}
{"conformer": "2", "shape": "C1-O2-C3-O4 1°; O2-C3-C5-C6 -54°; C3-C5-C6-C7 -68°; C5-C6-C8-C9 -176°; C3-C5-N13-C14 42°", "energy_above_the_lowest_kcal_per_mol": 0.77}
{"conformer": "3", "shape": "C1-O2-C3-O4 1°; O2-C3-C5-C6 -13°; C3-C5-C6-C7 -71°; C5-C6-C8-C9 -172°; C3-C5-N13-C14 34°", "energy_above_the_lowest_kcal_per_mol": 1.05}
{"conformer": "4", "shape": "C1-O2-C3-O4 -2°; O2-C3-C5-C6 -91°; C3-C5-C6-C7 -76°; C5-C6-C8-C9 -162°; C3-C5-N13-C14 175°; N13 on C15 equatorial; N19 on C18 axial; S21 on C22 equatorial", "energy_above_the_lowest_kcal_per_mol": 2.94}
{"conformer": "5", "shape": "C1-O2-C3-O4 -2°; O2-C3-C5-C6 62°; C3-C5-C6-C7 -179°; C5-C6-C8-C9 -70°; C3-C5-N13-C14 92°; N13 on C15 equatorial; N19 on C18 axial; S21 on C22 equatorial", "energy_above_the_lowest_kcal_per_mol": 3.68}